# Proton affinities of C#CC1CCOC1 (calculated, isolated molecules, 298.15 K, ±0.019 eV)

ion formed	atom	proton affinity (eV)
C#CC1CC[OH+]C1	O	8.503